## Enthalpies of homolysis of NN=CCCl, calculated (isolated molecules, 298.15 K, ±1.7 kJ/mol)

| bond | radicals formed | enthalpy of homolysis (kJ/mol) |
| --- | --- | --- |
| N-N | amino radical ([NH2]) + [N]=CCCl | 268 |
| C-C | [CH]=NN + [CH2]Cl | 381 |
| C-Cl | [CH2]C=NN + chlorine atom ([Cl]) | 281 |
| N-H | [NH]N=CCCl + hydrogen atom ([H]) | 381 |
| C-H | NN=[C]CCl + hydrogen atom ([H]) | 431 |
| C-H | NN=C[CH]Cl + hydrogen atom ([H]) | 350 |